## Computed vibrations (gas phase, harmonic)

### Clc1noc(Cl)n1, C2Cl2N2O

Vibrational wavenumbers, cm⁻¹: 158, 217, 338, 410, 439, 603, 668, 731, 920, 998, 1019, 1245, 1307, 1486, 1567
Zero-point energy: 0.750 eV
Entropy at 298.15 K (vibrations below 60 cm^-1 counted as 60): 326.9 J/(mol K)
Rotational constants (GHz): 6.952, 0.955, 0.840

### Clc1noc(/N=C\[C@H]2CCC[C@H](Oc3ccccc3)C2)n1, C15H16ClN3O2

Vibrational wavenumbers, cm⁻¹: 20, 33, 39, 54, 66, 92, 114, 128, 172, 199, 236, 241, 269, 303, 316, 360, 388, 407, 419, 453, 455, 482, 497, 515, 549, 589, 621, 633, 682, 688, 702, 737, 762, 793, 813, 829, 832, 861, 884, 894, 899, 927, 935, 976, 977, 991, 995, 1008, 1012, 1024, 1046, 1049, 1060, 1082, 1102, 1112, 1124, 1164, 1170, 1176, 1197, 1233, 1256, 1271, 1293, 1298, 1312, 1328, 1332, 1340, 1358, 1360, 1373, 1382, 1395, 1403, 1410, 1423, 1478, 1485, 1491, 1495, 1504, 1508, 1531, 1581, 1636, 1650, 1711, 3010, 3025, 3032, 3046, 3050, 3064, 3077, 3094, 3101, 3104, 3113, 3182, 3189, 3201, 3210, 3219
Zero-point energy: 8.041 eV
Entropy at 298.15 K (vibrations below 60 cm^-1 counted as 60): 568.8 J/(mol K)
Rotational constants (GHz): 0.331, 0.290, 0.174

### Clc1sccc1CNCCCc1ccc2[nH]cnc2c1, C15H16ClN3S

Vibrational wavenumbers, cm⁻¹: 14, 25, 41, 48, 77, 102, 129, 164, 189, 198, 228, 240, 272, 294, 318, 340, 374, 407, 429, 434, 436, 459, 474, 498, 551, 576, 609, 635, 661, 669, 688, 728, 743, 772, 780, 809, 812, 843, 858, 869, 882, 896, 903, 930, 943, 948, 953, 956, 1002, 1052, 1062, 1068, 1106, 1109, 1119, 1142, 1148, 1158, 1193, 1225, 1228, 1250, 1278, 1289, 1300, 1318, 1326, 1360, 1379, 1384, 1393, 1407, 1420, 1424, 1468, 1478, 1482, 1493, 1496, 1504, 1514, 1526, 1535, 1597, 1634, 1674, 2960, 2984, 3022, 3038, 3063, 3076, 3078, 3102, 3171, 3196, 3200, 3212, 3249, 3263, 3509, 3682
Zero-point energy: 7.844 eV
Entropy at 298.15 K (vibrations below 60 cm^-1 counted as 60): 565.1 J/(mol K)
Rotational constants (GHz): 0.363, 0.283, 0.208

### Clc1scnc1/C=C/c1nccs1, C8H5ClN2S2

Vibrational wavenumbers, cm⁻¹: 31, 60, 60, 123, 164, 188, 196, 282, 309, 341, 411, 492, 502, 524, 592, 631, 662, 691, 697, 729, 780, 819, 854, 867, 878, 895, 909, 969, 997, 1067, 1079, 1112, 1228, 1272, 1303, 1325, 1356, 1362, 1443, 1479, 1522, 1543, 1675, 3189, 3197, 3226, 3229, 3267
Zero-point energy: 3.132 eV
Entropy at 298.15 K (vibrations below 60 cm^-1 counted as 60): 457.2 J/(mol K)
Rotational constants (GHz): 1.386, 0.234, 0.200

### Clc1scnc1/C=C\c1nccs1, C8H5ClN2S2

Vibrational wavenumbers, cm⁻¹: 21, 44, 86, 145, 151, 197, 212, 263, 332, 440, 442, 500, 542, 551, 562, 624, 652, 692, 700, 742, 776, 803, 818, 822, 860, 894, 910, 962, 1005, 1074, 1082, 1152, 1203, 1274, 1316, 1367, 1377, 1391, 1422, 1474, 1503, 1538, 1678, 3170, 3189, 3227, 3227, 3256
Zero-point energy: 3.141 eV
Entropy at 298.15 K (vibrations below 60 cm^-1 counted as 60): 448.7 J/(mol K)
Rotational constants (GHz): 1.390, 0.292, 0.241